## Heats of reaction (computed, isolated molecules, 298.15 K, machine-learned potential, ±0.7 kcal/mol)

reaction: reaction enthalpy (kcal/mol); Gibbs energy of reaction (kcal/mol); log10 K
- [N-]=[N+]=CC1CC([N+](=O)[O-])CO1 + 3 [H][H] → [N-]=[N+]=CC1CC(N)CO1 + 2 O: -103.9; -101.0; 74.0
- [N-]=[N+]=CC1CC([N+](=O)[O-])CO1 + ClCl → [N-]=[N+]=CC1CC([N+](=O)[O-])C(Cl)O1 + Cl: -32.9; -31.9; 23.4
- [N-]=[N+]=CC1CC([N+](=O)[O-])CO1 + O → O=[N+]([O-])C1COC(CO)C1 + N#N: -59.0; -58.0; 42.5
- [N-]=[N+]=CC1CC([N+](=O)[O-])CO1 + ClCl → [N-]=[N+]=CC1OCC([N+](=O)[O-])C1Cl + Cl: -26.6; -25.8; 18.9